Calculated heats of reaction (isolated molecules, 298.15 K, ±2 kJ/mol):

reaction: type, reaction enthalpy (kJ/mol), ΔG (kJ/mol), log10 K
COC(=O)CCl + C → CCl + COC(C)=O: exchange of groups with methane, -5.0, -11.8, 2.1
COC(=O)CCl + O → CO + O=C(O)CCl: hydrolysis of the C(=O)-O bond, 21.8, 16.8, -2.9
ClN1CCOCC1 + ClCl → ClC1CN(Cl)CCO1 + Cl: chlorination of a saturated carbon, -131.1, -128.7, 22.6
ClN1CCOCC1 + ClCl → ClC1COCCN1Cl + Cl: chlorination of a saturated carbon, -111.9, -108.6, 19.0
CS(=O)(=O)C=CP + [H][H] → CS(=O)(=O)CCP: hydrogenation of the C=C bond, -131.7, -95.7, 16.8
CS(=O)(=O)C=CP + BrBr → CS(=O)(=O)C(Br)C(P)Br: addition of bromine to the C=C bond, -94.3, -44.1, 7.7
CP(C)C1CC1C#N + ClCl → CP(CCl)C1CC1C#N + Cl: chlorination of a saturated carbon, -111.1, -108.4, 19.0
CP(C)C1CC1C#N + O → CP(C)C1CC1C(N)=O: addition of water to the C≡N bond, -82.1, -35.5, 6.2